## Conformers of CP(C)(=O)[C@@H]1CCC[C@@H]1CO (computed, gas phase, atoms numbered as in the SMILES, hydrogens last, from a machine-learned potential, ±0.4 kJ/mol)

| conformer | shape | ΔE (kJ/mol) |
| --- | --- | --- |
| 1 | C1-P2-C5-C6 -64°; C8-C9-C10-O11 173°; C9-C10-O11-H28 85°; hydrogen bond O11-H···O4 1.84 Å | 0.0 |
| 2 | C1-P2-C5-C6 55°; C8-C9-C10-O11 177°; C9-C10-O11-H28 81°; hydrogen bond O11-H···O4 1.84 Å | 6.8 |
| 3 | C1-P2-C5-C6 -85°; C8-C9-C10-O11 -167°; C9-C10-O11-H28 -29°; hydrogen bond O11-H···O4 1.94 Å | 14.9 |
| 4 | C1-P2-C5-C6 -48°; C8-C9-C10-O11 178°; C9-C10-O11-H28 -68° | 24.3 |
| 5 | C1-P2-C5-C6 -69°; C8-C9-C10-O11 60°; C9-C10-O11-H28 72° | 27.1 |